## Computed geometry and vibrations (gas phase, Å, at the energy minimum)

### [SiH3]CCCc1ccco1, C7H12OSi

Vibrational wavenumbers, cm⁻¹: 39, 50, 67, 140, 174, 187, 245, 344, 456, 519, 602, 610, 638, 681, 743, 755, 781, 813, 874, 882, 899, 929, 949, 957, 966, 970, 1016, 1031, 1064, 1100, 1139, 1182, 1194, 1244, 1250, 1290, 1315, 1371, 1384, 1425, 1457, 1480, 1498, 1554, 1646, 2240, 2244, 2248, 3021, 3034, 3041, 3063, 3082, 3096, 3256, 3267, 3291
Zero-point energy: 106.9 kcal/mol
Entropy at 298.15 K (vibrations below 60 cm^-1 counted as 60): 418.2 J/(mol K)
Rotational constants (GHz): 2.861, 0.645, 0.609

21
[SiH3]CCCc1ccco1 C7H12OSi
C -1.101 -0.118 -1.041
H -1.130 1.872 -0.393
H 1.937 1.455 3.405
C -0.402 0.658 1.243
H 1.915 -0.898 2.965
Si 2.191 0.427 2.373
C -0.683 -1.379 -2.842
H 1.315 -0.038 0.132
H -1.141 -3.235 -1.690
O -1.290 -1.425 -0.695
H 1.330 1.682 0.451
C -1.313 0.884 0.033
H -2.357 0.858 0.354
C 1.085 0.712 0.894
H 3.616 0.488 1.988
H -0.642 -0.313 1.683
C -1.031 -2.173 -1.804
H -0.636 1.411 1.999
H -0.428 -1.704 -3.835
H -0.506 0.871 -2.878
C -0.727 -0.036 -2.343

### c1cc(CCCC2CCC2)ccn1, C12H17N

Vibrational wavenumbers, cm⁻¹: 26, 30, 47, 97, 122, 176, 182, 229, 347, 353, 385, 389, 442, 502, 582, 636, 678, 748, 764, 770, 792, 802, 838, 882, 888, 909, 938, 951, 967, 979, 993, 1003, 1004, 1009, 1066, 1075, 1091, 1112, 1134, 1141, 1188, 1209, 1225, 1237, 1247, 1258, 1262, 1265, 1271, 1281, 1288, 1323, 1328, 1360, 1377, 1384, 1413, 1446, 1482, 1486, 1490, 1496, 1502, 1518, 1532, 1610, 1649, 3009, 3025, 3031, 3038, 3046, 3050, 3054, 3066, 3074, 3087, 3109, 3113, 3130, 3167, 3168, 3185, 3189
Zero-point energy: 166.9 kcal/mol
Entropy at 298.15 K (vibrations below 60 cm^-1 counted as 60): 461.5 J/(mol K)
Rotational constants (GHz): 1.440, 0.379, 0.357

30
c1cc(CCCC2CCC2)ccn1 C12H17N
H 0.103 0.306 2.574
H 0.655 -0.835 1.362
H 1.175 2.466 -1.477
H -0.231 0.672 -0.439
C -1.165 -2.629 -0.068
C -1.798 -1.439 0.287
H 3.611 1.926 -1.628
C -2.699 -0.910 -0.632
H 1.673 3.732 -0.336
C 0.008 1.049 0.560
H 3.852 2.548 0.014
H -0.456 -3.097 0.602
H -0.975 -4.147 -1.574
H -2.252 -0.002 1.792
H -3.624 -1.173 -2.553
C 1.394 1.652 0.533
H -1.522 -1.483 2.394
H -3.225 0.011 -0.418
H 2.209 0.064 -0.720
H 1.646 2.067 1.512
C -1.456 -3.220 -1.289
N -2.321 -2.715 -2.175
C -1.485 -0.751 1.585
H -0.731 1.824 0.789
C -0.108 -0.081 1.574
C 1.748 2.672 -0.572
C 3.154 2.038 -0.648
C 2.567 0.778 0.025
C -2.924 -1.575 -1.832
H 3.177 0.253 0.757